## Geometry of CC(=O)Nc1ccc2nc(CN)[nH]c2c1, C10H12N4O (calculated, isolated molecules, Å, at the energy minimum)

27
C10H12N4O
H -0.6594 0.1156 3.6169
C 2.0578 -0.5693 0.9596
H 1.1352 1.2872 -4.6030
H -3.0359 1.7717 4.2874
N 0.2589 -0.1697 -2.0415
C 1.6551 -0.4858 -0.3732
C -3.0175 0.7027 4.0791
H 1.6154 -1.5705 -4.2863
C -2.4247 0.4866 2.7058
H -1.6803 0.2913 0.0630
H 2.8468 -0.3256 -4.1219
H 1.3941 -0.3994 2.9806
C 1.1090 -0.3409 1.9375
C -0.2309 -0.0301 1.6188
H 0.8810 0.0991 -5.6800
H -0.5159 0.0539 -2.6405
C 1.5175 -0.4495 -2.4984
C 1.7892 -0.5431 -3.9630
N 2.3868 -0.6444 -1.5416
O -3.0907 0.6023 1.6938
H -4.0411 0.3415 4.0717
N -1.0926 0.1834 2.7136
H 3.0802 -0.8046 1.2162
H -2.4586 0.2031 4.8680
C 0.3174 -0.1801 -0.6674
C -0.6566 0.0564 0.2995
N 0.8598 0.3181 -4.6946

Rotational constants (GHz): 1.529, 0.286, 0.243